Computed bonds broken and formed (gas phase, 298.15 K, bond dissociation enthalpies in kcal/mol, ±0.7 kcal/mol)

O=S1(=O)CCC=C1c1ccc(C(F)(F)F)cc1 + F (hydrogen fluoride) -> O=S1(=O)CCC=C1c1ccc(F)cc1 + FC(F)F (fluoroform)
Broken: C-C in O=S1(=O)CCC=C1c1ccc(C(F)(F)F)cc1 110.4, F-H in F (hydrogen fluoride) 136.3
Formed: C-F in O=S1(=O)CCC=C1c1ccc(F)cc1 126.7, C-H in FC(F)F (fluoroform) 106.6
ΔH = 246.7 - 233.3 = 13.4 kcal/mol